# Enthalpies of isomers of C14H27N8P (computed, isolated molecules, 298.15 K, ±0.3 kcal/mol)

isomer	enthalpy above the lowest of these (kcal/mol)
Cn1cnc(/N=N/C[P@@](CCN)[C@@H]2C[C@@H](N)[C@@H]3NCCC[C@@H]32)n1	0.0
Cn1cnc(/N=N/C[P@@](CCN)[C@@H]2C[C@H](N)[C@@H]3NCCC[C@@H]32)n1	2.9
Cn1cnc(/N=N/C[P@@](CCN)[C@@H]2C[C@@H](N)[C@H]3NCCC[C@@H]32)n1	4.0
Cn1cnc(/N=N/C[P@@](CCN)[C@@H]2C[C@H](N)[C@H]3NCCC[C@@H]32)n1	7.6